Conformers (computed, gas phase, atoms numbered as in the SMILES, hydrogens last, from a machine-learned potential, ±0.4 kJ/mol)

CS[C@@H]1CC[C@@](O)(Br)[C@@H](N)C1

| conformer | shape | energy above the lowest (kJ/mol) |
| --- | --- | --- |
| 1 | C1-S2-C3-C4 -71°; C5-C6-O7-H20 -163°; C6-C9-N10-H22 78°; S2 on C3 axial; O7 on C6 equatorial; Br8 on C6 axial; N10 on C9 equatorial; hydrogen bond O7-H···N10 2.17 Å | 0.00 |
| 2 | C1-S2-C3-C4 -164°; C5-C6-O7-H20 -163°; C6-C9-N10-H22 78°; S2 on C3 axial; O7 on C6 equatorial; Br8 on C6 axial; N10 on C9 equatorial; hydrogen bond O7-H···N10 2.17 Å | 0.60 |
| 3 | C1-S2-C3-C4 -170°; C5-C6-O7-H20 52°; C6-C9-N10-H22 -54°; S2 on C3 axial; O7 on C6 equatorial; Br8 on C6 axial; N10 on C9 equatorial | 12.08 |
| 4 | C1-S2-C3-C4 -69°; C5-C6-O7-H20 52°; C6-C9-N10-H22 -54°; S2 on C3 axial; O7 on C6 equatorial; Br8 on C6 axial; N10 on C9 equatorial | 12.92 |
| 5 | C1-S2-C3-C4 37°; C5-C6-O7-H20 -163°; C6-C9-N10-H22 78°; S2 on C3 axial; O7 on C6 equatorial; Br8 on C6 axial; N10 on C9 equatorial; hydrogen bond O7-H···N10 2.15 Å | 18.04 |

CS[C@@H]1CC[C@@](O)(Br)[C@H](N)C1

| conformer | shape | energy above the lowest (kJ/mol) |
| --- | --- | --- |
| 1 | C1-S2-C3-C4 -168°; C5-C6-O7-H20 -161°; C6-C9-N10-H22 77°; S2 on C3 equatorial; O7 on C6 axial; Br8 on C6 equatorial; N10 on C9 equatorial; hydrogen bond O7-H···N10 2.08 Å | 0.00 |
| 2 | C1-S2-C3-C4 60°; C5-C6-O7-H20 -161°; C6-C9-N10-H22 77°; S2 on C3 equatorial; O7 on C6 axial; Br8 on C6 equatorial; N10 on C9 equatorial; hydrogen bond O7-H···N10 2.08 Å | 0.48 |
| 3 | C1-S2-C3-C4 -69°; C5-C6-O7-H20 53°; C6-C9-N10-H22 -56°; S2 on C3 equatorial; O7 on C6 axial; Br8 on C6 equatorial; N10 on C9 equatorial | 16.25 |
| 4 | C1-S2-C3-C4 69°; C5-C6-O7-H20 54°; C6-C9-N10-H22 -55°; S2 on C3 equatorial; O7 on C6 axial; Br8 on C6 equatorial; N10 on C9 equatorial | 17.72 |
| 5 | C1-S2-C3-C4 -72°; C5-C6-O7-H20 -155°; C6-C9-N10-H22 -155°; hydrogen bond O7-H···N10 1.95 Å | 23.27 |

CS[C@@H]1CC[C@](O)(Br)[C@@H](N)C1

| conformer | shape | energy above the lowest (kJ/mol) |
| --- | --- | --- |
| 1 | C1-S2-C3-C4 -71°; C5-C6-O7-H20 162°; C6-C9-N10-H22 -77°; S2 on C3 axial; O7 on C6 axial; Br8 on C6 equatorial; N10 on C9 equatorial; hydrogen bond O7-H···N10 2.08 Å | 0.00 |
| 2 | C1-S2-C3-C4 41°; C5-C6-O7-H20 162°; C6-C9-N10-H22 -77°; S2 on C3 axial; O7 on C6 axial; Br8 on C6 equatorial; N10 on C9 equatorial; hydrogen bond O7-H···N10 2.09 Å | 17.41 |
| 3 | C1-S2-C3-C4 66°; C5-C6-O7-H20 -49°; C6-C9-N10-H22 179°; S2 on C3 equatorial; O7 on C6 equatorial; Br8 on C6 axial; N10 on C9 axial | 19.82 |
| 4 | C1-S2-C3-C4 -166°; C5-C6-O7-H20 -51°; C6-C9-N10-H22 -180°; S2 on C3 equatorial; O7 on C6 equatorial; Br8 on C6 axial; N10 on C9 axial | 20.48 |
| 5 | C1-S2-C3-C4 -165°; C5-C6-O7-H20 155°; C6-C9-N10-H22 158°; hydrogen bond O7-H···N10 1.96 Å | 22.37 |

CS[C@@H]1CC[C@@H](O)[C@@](O)(CC(O)O)[C@H]1C=O

| conformer | shape | energy above the lowest (kJ/mol) |
| --- | --- | --- |
| 1 | C1-S2-C3-C4 -165°; C5-C6-O7-H26 -161°; C6-C8-O9-H27 -130°; C6-C8-C10-C11 -65°; C8-C10-C11-O12 66°; hydrogen bond O7-H···O12 1.90 Å; hydrogen bond O13-H···O9 1.84 Å | 0.00 |
| 2 | C1-S2-C3-C4 60°; C5-C6-O7-H26 53°; C6-C8-O9-H27 33°; C6-C8-C10-C11 -62°; C8-C10-C11-O12 80°; S2 on C3 equatorial; O7 on C6 equatorial; O9 on C8 equatorial; C10 on C8 axial; C15 on C14 equatorial; hydrogen bond O7-H···O12 1.84 Å; hydrogen bond O9-H···O7 2.20 Å | 0.56 |
| 3 | C1-S2-C3-C4 -127°; C5-C6-O7-H26 -70°; C6-C8-O9-H27 90°; C6-C8-C10-C11 -55°; C8-C10-C11-O12 -162°; S2 on C3 equatorial; O7 on C6 equatorial; O9 on C8 equatorial; C10 on C8 axial; C15 on C14 equatorial; hydrogen bond O9-H···O13 1.96 Å; hydrogen bond O13-H···O7 1.97 Å | 3.94 |
| 4 | C1-S2-C3-C4 -82°; C5-C6-O7-H26 -51°; C6-C8-O9-H27 81°; C6-C8-C10-C11 -52°; C8-C10-C11-O12 -178°; S2 on C3 axial; O7 on C6 axial; O9 on C8 axial; C10 on C8 equatorial; C15 on C14 axial; hydrogen bond O9-H···O13 1.89 Å | 8.35 |
| 5 | C1-S2-C3-C4 71°; C5-C6-O7-H26 -161°; C6-C8-O9-H27 -64°; C6-C8-C10-C11 -60°; C8-C10-C11-O12 -57°; hydrogen bond O7-H···O13 1.86 Å; hydrogen bond O12-H···O9 1.87 Å | 9.94 |

CS[C@@H]1CC[C@@H](O)[C@](O)(CC(O)O)[C@@H]1C=O

| conformer | shape | energy above the lowest (kJ/mol) |
| --- | --- | --- |
| 1 | C1-S2-C3-C4 180°; C5-C6-O7-H26 -167°; C6-C8-O9-H27 -31°; C6-C8-C10-C11 69°; C8-C10-C11-O12 -80°; S2 on C3 equatorial; O7 on C6 equatorial; O9 on C8 axial; C10 on C8 equatorial; C15 on C14 axial; hydrogen bond O7-H···O12 1.80 Å; hydrogen bond O9-H···O7 2.12 Å | 0.00 |
| 2 | C1-S2-C3-C4 48°; C5-C6-O7-H26 65°; C6-C8-O9-H27 -106°; C6-C8-C10-C11 69°; C8-C10-C11-O12 -74°; S2 on C3 equatorial; O7 on C6 equatorial; O9 on C8 axial; C10 on C8 equatorial; C15 on C14 axial; hydrogen bond O9-H···O13 1.81 Å; hydrogen bond O12-H···O7 1.76 Å | 0.97 |
| 3 | C1-S2-C3-C4 -172°; C5-C6-O7-H26 -158°; C6-C8-O9-H27 -41°; C6-C8-C10-C11 -37°; C8-C10-C11-O12 -164°; S2 on C3 equatorial; O7 on C6 equatorial; O9 on C8 axial; C10 on C8 equatorial; C15 on C14 axial; hydrogen bond O7-H···O13 1.93 Å; hydrogen bond O9-H···O7 2.17 Å | 2.97 |
| 4 | C1-S2-C3-C4 -171°; C5-C6-O7-H26 -49°; C6-C8-O9-H27 -42°; C6-C8-C10-C11 -174°; C8-C10-C11-O12 -177°; S2 on C3 equatorial; O7 on C6 equatorial; O9 on C8 axial; C10 on C8 equatorial; C15 on C14 axial; hydrogen bond O9-H···O7 2.11 Å; hydrogen bond O13-H···O9 1.89 Å | 5.91 |
| 5 | C1-S2-C3-C4 -77°; C5-C6-O7-H26 -50°; C6-C8-O9-H27 -41°; C6-C8-C10-C11 -172°; C8-C10-C11-O12 -43°; S2 on C3 equatorial; O7 on C6 equatorial; O9 on C8 axial; C10 on C8 equatorial; C15 on C14 axial; hydrogen bond O9-H···O7 2.12 Å; hydrogen bond O12-H···O9 1.98 Å | 6.64 |

CS[C@@H]1CC[C@H](O)[C@@](O)(CC(O)O)[C@@H]1C=O

| conformer | shape | energy above the lowest (kJ/mol) |
| --- | --- | --- |
| 1 | C1-S2-C3-C4 -65°; C5-C6-O7-H26 179°; C6-C8-O9-H27 -102°; C6-C8-C10-C11 170°; C8-C10-C11-O12 168°; S2 on C3 equatorial; O7 on C6 axial; O9 on C8 equatorial; C10 on C8 axial; C15 on C14 axial; hydrogen bond O9-H···O16 1.83 Å; hydrogen bond O13-H···O9 2.06 Å | 0.00 |
| 2 | C1-S2-C3-C4 24°; C5-C6-O7-H26 -179°; C6-C8-O9-H27 -108°; C6-C8-C10-C11 -178°; C8-C10-C11-O12 -79°; S2 on C3 equatorial; O7 on C6 axial; O9 on C8 equatorial; C10 on C8 axial; C15 on C14 axial; hydrogen bond O9-H···O16 1.86 Å | 11.55 |
| 3 | C1-S2-C3-C4 -169°; C5-C6-O7-H26 80°; C6-C8-O9-H27 -83°; C6-C8-C10-C11 -64°; C8-C10-C11-O12 -160°; S2 on C3 equatorial; O7 on C6 axial; O9 on C8 equatorial; C10 on C8 axial; C15 on C14 axial; hydrogen bond O9-H···O16 2.01 Å | 14.18 |
| 4 | C1-S2-C3-C4 -145°; C5-C6-O7-H26 -78°; C6-C8-O9-H27 -91°; C6-C8-C10-C11 -131°; C8-C10-C11-O12 -70°; S2 on C3 axial; O7 on C6 equatorial; O9 on C8 axial; C10 on C8 equatorial; C15 on C14 equatorial; hydrogen bond O7-H···O9 2.27 Å; hydrogen bond O13-H···O9 1.86 Å | 14.82 |
| 5 | C1-S2-C3-C4 27°; C5-C6-O7-H26 74°; C6-C8-O9-H27 -83°; C6-C8-C10-C11 -179°; C8-C10-C11-O12 53°; S2 on C3 equatorial; O7 on C6 axial; O9 on C8 equatorial; C10 on C8 axial; C15 on C14 axial; hydrogen bond O9-H···O16 1.88 Å; hydrogen bond O12-H···O9 1.84 Å | 16.23 |